Calculated positions (Å), displacements from the relaxed shape (Å), forces (eV/Å, ±0.009) and work on the way back, half of force times distance (eV), distorted molecules. Atoms in the order of the SMILES, hydrogens last

COC[C@@H](CCO)N=O:

atom,x (Å),y (Å),z (Å),dx (Å),dy (Å),dz (Å),Fx (eV/Å),Fy (eV/Å),Fz (eV/Å),work (eV)
C1,-0.245,-2.276,1.416,-0.199,0.026,-0.256,5.694,-0.842,7.466,1.533
O2,0.426,-1.240,0.874,0.000,0.000,0.000,-1.106,0.642,-2.038,0.000
C3,-0.394,-1.040,-0.251,0.000,0.000,0.000,0.259,1.402,-1.441,0.000
C4,0.204,0.035,-1.131,0.000,0.000,0.000,-0.129,0.092,-0.205,0.000
C5,0.735,1.238,-0.358,0.000,0.000,0.000,-0.047,-0.029,-0.006,0.000
C6,-0.330,1.883,0.511,0.000,0.000,0.000,0.008,0.018,0.012,0.000
O7,-1.493,2.246,-0.220,0.000,0.000,0.000,0.011,-0.013,0.006,0.000
N8,1.356,-0.550,-1.881,0.000,0.000,0.000,-0.002,0.007,-0.015,0.000
O9,1.588,0.044,-2.907,0.000,0.000,0.000,0.007,-0.012,0.016,0.000
H10,-1.065,-2.107,2.022,0.000,0.000,0.000,-2.350,0.633,0.209,0.000
H11,-0.038,-3.243,1.116,0.000,0.000,0.000,-0.196,-1.759,-1.686,0.000
H12,0.618,-2.384,2.528,0.000,0.000,0.000,-2.304,-0.246,-2.296,0.000
H13,-1.403,-0.739,0.056,0.000,0.000,0.000,0.069,0.025,-0.003,0.000
H14,-0.484,-1.970,-0.826,0.000,0.000,0.000,0.044,0.057,-0.001,0.000
H15,-0.532,0.361,-1.866,0.000,0.000,0.000,0.018,0.030,-0.032,0.000
H16,1.119,1.961,-1.081,0.000,0.000,0.000,0.014,-0.003,-0.002,0.000
H17,1.565,0.925,0.276,0.000,0.000,0.000,0.027,0.002,0.023,0.000
H18,-0.666,1.184,1.274,0.000,0.000,0.000,-0.001,0.008,0.003,0.000
H19,0.095,2.751,1.023,0.000,0.000,0.000,-0.014,-0.021,-0.008,0.000
H20,-1.258,2.947,-0.831,0.000,0.000,0.000,-0.002,0.010,-0.006,0.000

Sum of the work: 1.533 eV. Energy above the relaxed shape: 2.025 eV

C=C[C@@H](O)[C@H](O)C=O:

atom,x (Å),y (Å),z (Å),dx (Å),dy (Å),dz (Å),Fx (eV/Å),Fy (eV/Å),Fz (eV/Å),work (eV)
C1,0.782,-1.007,-2.053,0.000,0.000,0.000,-0.015,-0.064,-0.047,0.000
C2,-0.245,-0.429,-1.436,0.000,0.000,0.000,0.292,-0.385,0.116,0.000
C3,-0.096,0.645,-0.409,0.000,0.000,0.000,0.329,-0.907,-0.402,0.000
O4,-0.903,1.678,-0.865,0.006,-0.057,-0.076,-0.572,2.907,3.204,0.206
C5,-0.543,0.171,0.985,0.000,0.000,0.000,-0.055,0.094,-0.043,0.000
O6,-0.618,1.279,1.843,0.000,0.000,0.000,-0.052,0.050,-0.056,0.000
C7,0.412,-0.852,1.543,0.000,0.000,0.000,0.049,-0.030,-0.002,0.000
O8,1.038,-0.634,2.555,0.000,0.000,0.000,-0.030,0.011,-0.025,0.000
H9,1.801,-0.704,-1.852,0.000,0.000,0.000,0.002,-0.005,0.012,0.000
H10,0.632,-1.792,-2.780,0.000,0.000,0.000,0.011,0.024,-0.027,0.000
H11,-1.264,-0.723,-1.659,0.000,0.000,0.000,-0.006,0.024,0.007,0.000
H12,0.955,0.954,-0.343,0.000,0.000,0.000,0.021,0.030,0.036,0.000
H13,-0.967,2.312,-0.019,0.000,0.000,0.000,0.024,-1.767,-2.798,0.000
H14,-1.533,-0.288,0.886,0.000,0.000,0.000,-0.009,-0.004,0.010,0.000
H15,0.033,1.123,2.541,0.000,0.000,0.000,0.024,0.008,0.015,0.000
H16,0.526,-1.792,0.987,0.000,0.000,0.000,-0.010,0.013,0.000,0.000

Sum of the work: 0.206 eV. Energy above the relaxed shape: 0.227 eV